Geometry and vibrations (calculated, gas phase, Å, at the energy minimum)

COc1n[nH]c(NO[C@@H](O)[C@@H]2CNCC[C@@H]3O[C@H]23)n1, C10H17N5O4

36
C10H17N5O4
O 0.949 0.320 1.689
O 0.209 1.479 -0.171
C 3.961 -1.521 -0.781
H 2.174 0.945 -0.661
N 2.636 0.057 -0.546
H -2.918 -0.892 0.344
C -1.907 -0.522 0.123
H -2.933 1.202 -2.587
H 5.232 -3.474 0.434
H -3.207 1.040 2.463
O -2.342 2.773 1.647
H -4.289 2.517 0.881
N 3.063 -1.979 0.135
N -1.855 0.122 -1.195
C -2.852 2.355 -0.782
H 5.996 -3.974 -1.098
C -3.256 2.263 0.667
C -2.967 1.023 -1.513
H -1.359 -0.247 2.145
H 1.177 -1.626 1.731
N 1.081 -0.926 1.005
O 4.997 -2.239 -1.218
H -3.492 3.086 -1.277
H -0.390 0.994 -0.783
C -1.477 0.399 1.273
C -2.599 1.369 1.625
C 2.250 -0.941 0.240
C -0.108 1.096 1.126
C 5.113 -3.537 -0.646
H 4.235 -4.139 -0.871
H -0.086 1.975 1.768
H -1.807 -0.601 -1.899
H -1.828 2.719 -0.846
H -1.233 -1.373 0.089
H -3.934 0.554 -1.286
N 3.770 -0.296 -1.226

Frequencies (harmonic, cm-1): 24, 30, 51, 89, 98, 107, 146, 153, 180, 195, 223, 264, 272, 283, 315, 354, 379, 394, 423, 434, 448, 494, 531, 554, 583, 624, 660, 693, 733, 741, 759, 773, 782, 802, 825, 861, 880, 903, 916, 952, 966, 971, 983, 1009, 1049, 1074, 1078, 1094, 1096, 1107, 1114, 1137, 1169, 1170, 1177, 1188, 1198, 1217, 1241, 1280, 1286, 1310, 1326, 1333, 1356, 1370, 1378, 1385, 1395, 1410, 1418, 1425, 1435, 1472, 1490, 1492, 1493, 1498, 1498, 1511, 1512, 1552, 1560, 1600, 1633, 2967, 2971, 3050, 3057, 3061, 3091, 3105, 3110, 3118, 3125, 3126, 3129, 3167, 3309, 3527, 3548, 3614
Zero-point energy: 187.9 kcal/mol
Entropy at 298.15 K (vibrations below 60 cm^-1 counted as 60): 548.6 J/(mol K)
Rotational constants (GHz): 1.043, 0.171, 0.166

Clc1cnc(Cl)nc1, C4H2Cl2N2

10
C4H2Cl2N2
C 1.099 -0.162 -0.580
C -0.693 -0.434 0.950
N -1.367 0.541 0.342
N 0.434 0.815 -1.195
C 0.566 -0.823 0.516
H 2.074 -0.420 -0.969
H -1.166 -0.912 1.797
Cl -1.620 2.369 -1.477
C -0.758 1.105 -0.691
Cl 1.431 -2.079 1.307

Frequencies (harmonic, cm-1): 88, 222, 311, 355, 374, 417, 490, 570, 638, 782, 812, 953, 985, 1038, 1156, 1191, 1210, 1270, 1394, 1427, 1578, 1604, 3196, 3196
Zero-point energy: 36.1 kcal/mol
Entropy at 298.15 K (vibrations below 60 cm^-1 counted as 60): 340.1 J/(mol K)
Rotational constants (GHz): 6.105, 0.710, 0.636

FCC[P@@H]c1ccccc1, C8H10FP

20
C8H10FP
H -0.780 2.204 -1.838
C 1.627 -2.357 0.269
P -0.437 1.685 1.166
H 0.419 2.518 0.410
C -1.409 1.390 -1.478
H -0.875 0.448 -1.587
H 3.164 -1.214 -0.699
H -2.380 2.561 0.035
H -0.046 -3.215 1.307
H 2.087 0.957 -0.264
C 0.408 0.112 0.781
C -1.832 1.621 -0.050
H 2.096 -3.310 0.070
C -0.174 -1.078 1.228
C 2.227 -1.180 -0.161
H -1.101 -1.045 1.788
C 0.423 -2.304 0.964
C 1.619 0.047 0.088
F -2.530 1.334 -2.301
H -2.505 0.825 0.273

Frequencies (harmonic, cm-1): 26, 55, 77, 144, 191, 254, 275, 384, 394, 404, 494, 626, 691, 699, 709, 740, 759, 841, 863, 890, 929, 989, 1007, 1015, 1028, 1046, 1048, 1088, 1099, 1131, 1174, 1205, 1235, 1242, 1305, 1319, 1354, 1415, 1470, 1472, 1519, 1521, 1619, 1637, 2396, 3050, 3060, 3098, 3124, 3165, 3176, 3189, 3198, 3209
Zero-point energy: 100.1 kcal/mol
Entropy at 298.15 K (vibrations below 60 cm^-1 counted as 60): 417.4 J/(mol K)
Rotational constants (GHz): 1.772, 0.671, 0.601

C#Cc1ccc2c(Oc3nnn[nH]3)nc3c(NC)cccc3c2n1, C16H11N7O

35
C16H11N7O
C 2.287 -0.214 0.608
C -1.023 -1.086 -0.924
C -2.862 -1.938 -1.987
C -1.718 0.089 -0.590
C 2.422 -2.428 -0.369
C 0.356 -1.226 -0.511
H 3.017 -3.307 -0.576
H 4.571 0.168 2.181
C -3.634 -0.792 -1.697
C -3.462 -3.013 -2.723
N -1.597 -2.089 -1.617
C -4.005 -3.893 -3.344
C 4.238 0.952 1.503
N 2.807 0.863 1.305
H 4.803 0.865 0.570
C -3.056 0.232 -0.990
N -1.918 4.248 1.503
H 4.465 1.910 1.963
H 2.365 1.730 1.048
H 4.049 -1.432 0.621
N -0.222 4.174 2.888
N -0.259 3.030 2.175
N -1.215 4.886 2.478
H 0.432 2.302 2.245
H 0.654 -3.186 -1.334
H -4.466 -4.678 -3.891
C 0.930 -0.159 0.197
C -1.001 1.074 0.165
C 3.015 -1.359 0.319
C 1.114 -2.375 -0.792
H -4.658 -0.742 -2.035
O -1.751 2.175 0.485
C -1.299 3.108 1.337
H -3.604 1.128 -0.742
N 0.224 0.982 0.535

Frequencies (harmonic, cm-1): 32, 44, 55, 72, 80, 99, 116, 128, 180, 190, 211, 213, 247, 266, 275, 311, 312, 335, 368, 387, 418, 448, 466, 501, 528, 549, 565, 581, 607, 625, 646, 662, 668, 674, 684, 697, 715, 733, 745, 754, 767, 785, 794, 839, 846, 860, 900, 924, 968, 991, 1001, 1003, 1051, 1063, 1080, 1095, 1105, 1124, 1146, 1158, 1182, 1183, 1204, 1233, 1244, 1250, 1301, 1328, 1342, 1350, 1364, 1390, 1427, 1436, 1469, 1481, 1489, 1501, 1515, 1529, 1538, 1562, 1601, 1625, 1643, 1652, 1663, 2172, 3005, 3090, 3144, 3191, 3211, 3214, 3225, 3227, 3459, 3602, 3632
Zero-point energy: 160.6 kcal/mol
Entropy at 298.15 K (vibrations below 60 cm^-1 counted as 60): 589.4 J/(mol K)
Rotational constants (GHz): 0.316, 0.189, 0.119

C[Si](C)(C)Cn1cnc(S(=O)(=O)C[C@@](O)(C(=O)O)n2cnnc2)n1, C11H18N6O5SSi

42
C11H18N6O5SSi
C 0.249 0.861 -3.954
C 2.001 -1.657 -4.140
N -1.068 -0.766 -1.260
N -2.814 -0.204 -0.049
H 2.789 -1.158 -4.707
S -1.833 2.082 1.083
H -1.594 -1.576 2.394
H 2.074 0.328 1.703
H 2.811 -0.473 -1.163
C -0.327 0.912 3.132
C 2.397 0.292 -1.820
H -0.474 0.423 -4.644
O 0.826 0.213 5.084
H -0.282 1.538 -3.285
N 0.096 -0.238 2.316
H -2.472 0.598 2.795
H -0.686 -2.106 -2.780
C -2.310 -1.106 -0.875
C 1.289 -0.404 1.677
C -0.392 0.416 4.588
C -1.725 1.386 2.722
N 0.103 -2.172 1.273
O -0.621 2.825 0.852
H -2.796 -2.007 -1.208
O -3.105 2.711 0.979
C -1.795 0.681 0.030
N -0.715 0.389 -0.677
H 1.928 1.056 -1.201
H 2.464 -2.473 -3.583
C -0.600 -1.378 2.034
Si 1.159 -0.449 -2.992
H 0.950 1.456 -4.542
O 0.624 1.909 3.071
H 0.713 -0.127 5.981
O -1.421 0.204 5.171
H 0.407 -2.210 -1.393
C -0.112 -1.519 -2.061
H 1.302 -2.091 -4.856
N 1.316 -1.546 1.043
H 3.216 0.751 -2.378
H -2.028 2.202 3.379
H 0.455 2.425 2.262

Frequencies (harmonic, cm-1): 18, 27, 39, 46, 60, 69, 78, 90, 106, 117, 138, 150, 152, 158, 167, 182, 185, 206, 217, 220, 230, 234, 262, 279, 290, 303, 337, 346, 361, 388, 417, 438, 501, 547, 556, 586, 614, 631, 650, 657, 669, 677, 678, 685, 689, 691, 710, 720, 735, 768, 788, 800, 805, 820, 830, 866, 870, 874, 875, 885, 888, 956, 973, 1009, 1017, 1030, 1061, 1083, 1143, 1174, 1194, 1198, 1220, 1224, 1232, 1248, 1269, 1287, 1290, 1291, 1298, 1317, 1353, 1363, 1370, 1383, 1396, 1404, 1434, 1442, 1453, 1461, 1463, 1465, 1473, 1477, 1482, 1492, 1504, 1523, 1543, 1820, 3027, 3028, 3029, 3043, 3084, 3101, 3108, 3110, 3112, 3112, 3119, 3129, 3150, 3267, 3272, 3299, 3578, 3766
Zero-point energy: 198.0 kcal/mol
Entropy at 298.15 K (vibrations below 60 cm^-1 counted as 60): 707.8 J/(mol K)
Rotational constants (GHz): 0.367, 0.159, 0.139